# Calculated reaction energies (isolated molecules, 298.15 K, machine-learned potential, ±3 kJ/mol)

reaction: type, heat of reaction (kJ/mol), Gibbs energy of reaction (kJ/mol), log10 K
Cc1ccnc(F)c1 + chlorine (ClCl) → Cc1cc(F)nc(Cl)c1 + hydrogen chloride (Cl): chlorination of the aromatic ring, -125.3, -123.2, 21.6
Cc1ccnc(N)c1 + nitric acid (O[N+](=O)[O-]) → Cc1cc(N)nc([N+](=O)[O-])c1 + water (O): nitration of the aromatic ring with nitric acid, -126.0, -120.0, 21.0
Cc1ccnc(S)c1 + chlorine (ClCl) → Cc1ccnc(S)c1Cl + hydrogen chloride (Cl): chlorination of the aromatic ring, -122.3, -116.8, 20.5
Clc1ccncc1 + nitric acid (O[N+](=O)[O-]) → O=[N+]([O-])c1cc(Cl)ccn1 + water (O): nitration of the aromatic ring with nitric acid, -113.9, -110.2, 19.3